Conformers, computed (gas phase, atoms numbered as in the SMILES, hydrogens last, ±0.1 kcal/mol)

**C#C[C@H](CN)Cc1ccc([N+](=O)[O-])cc1**

conformer,shape,energy above the lowest (kcal/mol)
1,C2-C3-C4-N5 -65°; C3-C4-N5-H20 -178°; C2-C3-C6-C7 -176°; C3-C6-C7-C8 81°; C9-C10-N11-O12 180°,0.00
2,C2-C3-C4-N5 178°; C3-C4-N5-H20 172°; C2-C3-C6-C7 65°; C3-C6-C7-C8 -87°; C9-C10-N11-O12 -180°,0.53
3,C2-C3-C4-N5 57°; C3-C4-N5-H20 -57°; C2-C3-C6-C7 -63°; C3-C6-C7-C8 -84°; C9-C10-N11-O12 1°,0.82
4,C2-C3-C4-N5 62°; C3-C4-N5-H20 -65°; C2-C3-C6-C7 -62°; C3-C6-C7-C8 -79°; C9-C10-N11-O12 -179°,1.01
5,C2-C3-C4-N5 58°; C3-C4-N5-H20 63°; C2-C3-C6-C7 -172°; C3-C6-C7-C8 -106°; C9-C10-N11-O12 -1°,1.21

**C#CC[C@H](C)CN**

conformer,shape,energy above the lowest (kcal/mol)
1,C2-C3-C4-C5 66°; C3-C4-C6-N7 -54°; C4-C6-N7-H17 80°,0.00
2,C2-C3-C4-C5 59°; C3-C4-C6-N7 -62°; C4-C6-N7-H17 168°,0.08
3,C2-C3-C4-C5 178°; C3-C4-C6-N7 54°; C4-C6-N7-H17 160°,0.31
4,C2-C3-C4-C5 -172°; C3-C4-C6-N7 -172°; C4-C6-N7-H17 -172°,0.65
5,C2-C3-C4-C5 -63°; C3-C4-C6-N7 -176°; C4-C6-N7-H17 57°,0.79

**C#CC[C@H](CN)C(C)(C)C**

conformer,shape,energy above the lowest (kcal/mol)
1,C2-C3-C4-C5 65°; C3-C4-C5-N6 65°; C4-C5-N6-H17 -169°; C3-C4-C7-C8 83°,0.00
2,C2-C3-C4-C5 -148°; C3-C4-C5-N6 67°; C4-C5-N6-H17 -175°; C3-C4-C7-C8 -48°,0.51
3,C2-C3-C4-C5 -67°; C3-C4-C5-N6 -63°; C4-C5-N6-H17 158°; C3-C4-C7-C8 45°,0.58
4,C2-C3-C4-C5 -146°; C3-C4-C5-N6 71°; C4-C5-N6-H17 56°; C3-C4-C7-C8 73°,1.53
5,C2-C3-C4-C5 -68°; C3-C4-C5-N6 147°; C4-C5-N6-H17 79°; C3-C4-C7-C8 -71°,1.59

**C#CC[C@H](CN)C(F)F**

conformer,shape,energy above the lowest (kcal/mol)
1,C2-C3-C4-C5 -54°; C3-C4-C5-N6 -55°; C4-C5-N6-H16 -159°; C3-C4-C7-F8 -174°,0.00
2,C2-C3-C4-C5 56°; C3-C4-C5-N6 53°; C4-C5-N6-H16 -82°; C3-C4-C7-F8 -60°,0.54
3,C2-C3-C4-C5 -172°; C3-C4-C5-N6 66°; C4-C5-N6-H16 74°; C3-C4-C7-F8 68°,0.59
4,C2-C3-C4-C5 -65°; C3-C4-C5-N6 -67°; C4-C5-N6-H16 151°; C3-C4-C7-F8 176°,0.69
5,C2-C3-C4-C5 -62°; C3-C4-C5-N6 -179°; C4-C5-N6-H16 -151°; C3-C4-C7-F8 -55°,1.11

**C#CC[C@H](CN)CC#CC**

conformer,shape,energy above the lowest (kcal/mol)
1,C2-C3-C4-C5 -173°; C3-C4-C5-N6 -178°; C4-C5-N6-H17 78°; C3-C4-C7-C8 66°,0.00
2,C2-C3-C4-C5 56°; C3-C4-C5-N6 54°; C4-C5-N6-H17 -80°; C3-C4-C7-C8 -62°,0.03
3,C2-C3-C4-C5 63°; C3-C4-C5-N6 62°; C4-C5-N6-H17 75°; C3-C4-C7-C8 -61°,0.20
4,C2-C3-C4-C5 -173°; C3-C4-C5-N6 -180°; C4-C5-N6-H17 -53°; C3-C4-C7-C8 66°,0.22
5,C2-C3-C4-C5 56°; C3-C4-C5-N6 56°; C4-C5-N6-H17 -66°; C3-C4-C7-C8 -62°,0.36